**Calculated bonds broken and formed (gas phase, 298.15 K, bond dissociation enthalpies in kJ/mol, machine-learned potential, ±1.9 kJ/mol)**

CNc1csnn1 + methane, C → ethane, CC + Nc1csnn1: ΔH -13.7 kJ/mol
  broken: C-N in CNc1csnn1 306.5, C-H in methane, C 438.0
  formed: C-C in ethane, CC 376.5, N-H in Nc1csnn1 381.7